Computed bonds broken and formed (isolated molecules, 298.15 K, bond dissociation enthalpies in kJ/mol, ±2 kJ/mol)

O=C(O)C1=CC2C=CCC1C2 + Cl -> O=C(O)C1=CC2C=CC(Cl)C1C2 + [H][H]
Broken: C-H in O=C(O)C1=CC2C=CCC1C2 353.1, Cl-H in Cl 431.1
Formed: C-Cl in O=C(O)C1=CC2C=CC(Cl)C1C2 290.5, H-H in [H][H] 435.4
ΔH = 784.2 - 725.9 = 58.3 kJ/mol